Calculated enthalpies of isomers (gas phase, 298.15 K)

C7H13BrS (±0.008 eV)

isomer: ΔH relative to the lowest isomer listed (eV)
CS[C@@H]1CC[C@@H](Br)CC1: 0.000
CS[C@@H]1CC[C@H](Br)CC1: 0.016

C7H11F2NO (±0.009 eV)

C=C[C@H](OC/C=C\N)C(F)F: 0.000
C=C[C@H](OC/C=C/N)C(F)F: 0.058

C4H5BrN2 (±0.007 eV)

N#CC/C=N/CBr: 0.000
N#CC/C=N\CBr: 0.114

C10H14NP (±0.01 eV)

C/C(=C\c1ccncc1)P(C)C: 0.000
C/C(=C/c1ccncc1)P(C)C: 0.062

C11H12N2O2 (±0.011 eV)

CC(=O)[C@H]1C(=O)N[C@@H]1c1ccc(N)cc1: 0.000
CC(=O)[C@H]1C(=O)N[C@H]1c1ccc(N)cc1: 0.116

C17H22N2O (±0.04 eV)

CCOc1cccnc1N(C)CCCc1ccccc1: 0.000
C(#C[C@H]1CCCN[C@@H]2CCCCO[C@H]12)c1cccnc1: 1.658

C16H14N4O2 (±0.04 eV)

Nc1cnc(C(=O)Nc2ccc3c(c2)NCC3)c2cocc12: 0.000
COC(=O)/C(=C/c1cccnc1)Cc1[nH]nc2cccnc12: 0.631
O=C(Nc1ncncc1C#CO)N[C@H]1CCc2ccccc21: 0.774
O=[N+]([O-])c1ccc2nncc(CNCc3ccccc3)c2c1: 3.620

C7H17NO3 (±0.02 eV)

COCC[C@](O)(OC)N(C)C: 0.000
COC[C@](O)(CN(C)C)OC: 0.265